Geometry, computed (isolated molecules, Å, at the energy minimum):

**CC(=O)C[C@H]1CCC=C[C@H]1Cc1ccccc1, C16H20O**

37
C16H20O
C -2.19 0.23 -1.17
H 2.07 3.69 1.93
H -0.20 -0.53 2.94
O -0.39 -1.84 -3.31
H -2.67 1.11 -0.73
H 4.50 0.40 0.67
H 1.27 -0.07 -3.99
C 3.56 0.79 1.03
C -3.14 -1.50 0.37
C 2.19 2.64 1.73
H 0.85 -1.32 -0.54
H -2.81 -1.77 -1.72
C 1.13 1.77 1.94
C -0.12 -1.23 -1.02
C 3.41 2.15 1.27
C -2.26 -1.13 1.31
H -4.13 -0.70 -1.34
C 2.49 -0.07 1.24
C -1.14 -0.15 1.06
C 0.11 -1.09 -2.51
H -2.34 -1.54 2.31
C -3.12 -0.98 -1.03
H 0.40 -1.55 1.66
H -1.47 0.83 1.41
H -0.68 -2.14 -0.85
H 2.61 -1.13 1.05
C -0.86 -0.01 -0.44
C 0.09 -0.53 1.89
H 0.19 2.16 2.30
H -0.22 0.87 -0.58
H 0.44 1.00 -2.84
C 1.26 0.40 1.69
H 1.87 0.14 -2.32
H 4.24 2.83 1.11
H -3.91 -2.22 0.63
C 0.99 0.06 -2.95
H -2.02 0.45 -2.22

Rotational constants (GHz): 0.698, 0.339, 0.264

**CC(=O)C[C@H]1CCC=C[C@@H]1Cc1ccccc1, C16H20O**

37
C16H20O
H 2.89 -2.22 0.75
H 2.01 0.43 4.05
O 0.58 -3.21 0.58
H -2.02 -1.53 -3.14
H 2.09 -0.66 0.60
C -1.27 -0.22 0.10
C -1.20 1.17 0.76
C -2.69 -0.56 -0.27
H 3.67 1.91 2.96
C -0.32 -0.35 -1.10
C 0.50 0.77 2.57
H 0.69 -1.90 -2.21
H 2.79 -1.40 -0.83
H 3.06 3.09 0.86
H -0.22 0.12 3.05
H 0.57 0.24 -0.90
C 2.69 1.78 2.52
C 2.27 -1.61 0.11
H -1.41 1.94 0.01
H 0.82 2.78 -0.13
C 1.08 2.26 0.79
C 1.76 0.94 3.14
H -0.27 0.16 -3.19
H -3.38 -0.68 0.56
C -3.13 -0.72 -1.52
H -0.76 -2.47 -1.37
C 0.14 1.43 1.39
H -0.96 -0.94 0.87
H -4.17 -0.98 -1.68
C -0.98 0.20 -2.37
H -1.22 1.25 -2.21
C -2.25 -0.55 -2.72
H -2.80 -0.01 -3.50
C 0.96 -2.31 -0.13
C 0.11 -1.82 -1.29
C 2.35 2.44 1.35
H -1.98 1.24 1.52

Rotational constants (GHz): 0.707, 0.353, 0.295

**CO/C=C/[C@H]1CO1, C5H8O2**

15
C5H8O2
H 0.15 -0.90 0.99
C 0.19 1.28 1.08
H -0.96 -3.18 -1.58
H 1.76 2.83 1.32
H -0.92 0.83 -1.31
C -0.10 -0.01 0.43
C -0.66 -2.41 -0.88
O -0.97 -1.17 -1.50
H -1.21 -2.52 0.05
H 0.41 -2.48 -0.68
O -0.08 2.46 0.32
H 1.87 1.82 -0.22
C 1.28 2.15 0.63
C -0.66 -0.07 -0.78
H -0.10 1.37 2.12

Rotational constants (GHz): 8.821, 1.291, 1.219